## Computed electron affinities of radicals (isolated molecules, 298.15 K, machine-learned potential, ±0.5 kcal/mol)

radical: anion, electron affinity (kcal/mol)
CN(C)C(C)(C)C[NH]: CN(C)C(C)(C)C[NH-], 19.7
CNC(=O)[CH]C(=O)OC: CNC(=O)[CH-]C(=O)OC, 60.2
C[N]C(=O)CC(=O)OC: C[N-]C(=O)CC(=O)OC, 67.0
N#C[CH]C(=O)NCO: N#C[CH-]C(=O)NCO, 67.8
N#CCC(=O)NC[O]: N#CCC(=O)NC[O-], 68.5
N#CCC(=O)[N]CO: N#CCC(=O)[N-]CO, 83.7